# Calculated effects of one substituent (gas phase, 298.15 K, ±0.5 kcal/mol)

## Bond dissociation enthalpy

{"substituent": "dimethylamino", "molecule": "CN(C)C(O)(O)CCl", "product": "CN(C)C([O])(O)CCl + [H]", "bond_dissociation_enthalpy_kcal_per_mol": 103.6}
{"substituent": "H", "molecule": "OC(O)CCl", "product": "[O]C(O)CCl + [H]", "bond_dissociation_enthalpy_kcal_per_mol": 108.1}
{"substituent": "vinyl", "molecule": "C=CC(O)(O)CCl", "product": "C=CC([O])(O)CCl + [H]", "bond_dissociation_enthalpy_kcal_per_mol": 109.3}
{"substituent": "4-pyridyl", "molecule": "OC(O)(CCl)c1ccncc1", "product": "[O]C(O)(CCl)c1ccncc1 + [H]", "bond_dissociation_enthalpy_kcal_per_mol": 109.7}
{"substituent": "4-nitrophenyl", "molecule": "O=[N+]([O-])c1ccc(C(O)(O)CCl)cc1", "product": "[O]C(O)(CCl)c1ccc([N+](=O)[O-])cc1 + [H]", "bond_dissociation_enthalpy_kcal_per_mol": 109.9}
{"substituent": "difluoromethyl", "molecule": "OC(O)(CCl)C(F)F", "product": "[O]C(O)(CCl)C(F)F + [H]", "bond_dissociation_enthalpy_kcal_per_mol": 111.2}

{"substituent": "isopropyl", "molecule": "CC(C)CNCC(=O)O", "product": "CC(C)CN[CH]C(=O)O + [H]", "bond_dissociation_enthalpy_kcal_per_mol": 78.1}
{"substituent": "benzyl", "molecule": "O=C(O)CNCCc1ccccc1", "product": "O=C(O)[CH]NCCc1ccccc1 + [H]", "bond_dissociation_enthalpy_kcal_per_mol": 78.5}
{"substituent": "ethyl", "molecule": "CCCNCC(=O)O", "product": "CCCN[CH]C(=O)O + [H]", "bond_dissociation_enthalpy_kcal_per_mol": 78.7}
{"substituent": "H", "molecule": "CNCC(=O)O", "product": "CN[CH]C(=O)O + [H]", "bond_dissociation_enthalpy_kcal_per_mol": 78.7}
{"substituent": "methyl", "molecule": "CCNCC(=O)O", "product": "CCN[CH]C(=O)O + [H]", "bond_dissociation_enthalpy_kcal_per_mol": 78.9}
{"substituent": "vinyl", "molecule": "C=CCNCC(=O)O", "product": "C=CCN[CH]C(=O)O + [H]", "bond_dissociation_enthalpy_kcal_per_mol": 78.9}
{"substituent": "amino", "molecule": "NCNCC(=O)O", "product": "NCN[CH]C(=O)O + [H]", "bond_dissociation_enthalpy_kcal_per_mol": 78.9}
{"substituent": "formyl", "molecule": "O=CCNCC(=O)O", "product": "O=CCN[CH]C(=O)O + [H]", "bond_dissociation_enthalpy_kcal_per_mol": 79.2}
{"substituent": "cyclopropyl", "molecule": "O=C(O)CNCC1CC1", "product": "O=C(O)[CH]NCC1CC1 + [H]", "bond_dissociation_enthalpy_kcal_per_mol": 79.4}
{"substituent": "acetamido", "molecule": "CC(=O)NCNCC(=O)O", "product": "CC(=O)NCN[CH]C(=O)O + [H]", "bond_dissociation_enthalpy_kcal_per_mol": 79.5}
{"substituent": "acetyl", "molecule": "CC(=O)CNCC(=O)O", "product": "CC(=O)CN[CH]C(=O)O + [H]", "bond_dissociation_enthalpy_kcal_per_mol": 79.5}
{"substituent": "tert-butyl", "molecule": "CC(C)(C)CNCC(=O)O", "product": "CC(C)(C)CN[CH]C(=O)O + [H]", "bond_dissociation_enthalpy_kcal_per_mol": 79.6}
{"substituent": "phenyl", "molecule": "O=C(O)CNCc1ccccc1", "product": "O=C(O)[CH]NCc1ccccc1 + [H]", "bond_dissociation_enthalpy_kcal_per_mol": 79.9}
{"substituent": "methoxy", "molecule": "COCNCC(=O)O", "product": "COCN[CH]C(=O)O + [H]", "bond_dissociation_enthalpy_kcal_per_mol": 80.2}
{"substituent": "methoxycarbonyl", "molecule": "COC(=O)CNCC(=O)O", "product": "COC(=O)CN[CH]C(=O)O + [H]", "bond_dissociation_enthalpy_kcal_per_mol": 80.2}
{"substituent": "dimethylamino", "molecule": "CN(C)CNCC(=O)O", "product": "CN(C)CN[CH]C(=O)O + [H]", "bond_dissociation_enthalpy_kcal_per_mol": 80.4}
{"substituent": "trifluoromethyl", "molecule": "O=C(O)CNCC(F)(F)F", "product": "O=C(O)[CH]NCC(F)(F)F + [H]", "bond_dissociation_enthalpy_kcal_per_mol": 80.4}
{"substituent": "mercapto", "molecule": "O=C(O)CNCS", "product": "O=C(O)[CH]NCS + [H]", "bond_dissociation_enthalpy_kcal_per_mol": 80.8}
{"substituent": "carbamoyl", "molecule": "NC(=O)CNCC(=O)O", "product": "NC(=O)CN[CH]C(=O)O + [H]", "bond_dissociation_enthalpy_kcal_per_mol": 80.8}
{"substituent": "carboxy", "molecule": "O=C(O)CNCC(=O)O", "product": "O=C(O)[CH]NCC(=O)O + [H]", "bond_dissociation_enthalpy_kcal_per_mol": 80.8}
{"substituent": "ethynyl", "molecule": "C#CCNCC(=O)O", "product": "C#CCN[CH]C(=O)O + [H]", "bond_dissociation_enthalpy_kcal_per_mol": 81.0}
{"substituent": "aminomethyl", "molecule": "NCCNCC(=O)O", "product": "NCCN[CH]C(=O)O + [H]", "bond_dissociation_enthalpy_kcal_per_mol": 81.0}
{"substituent": "acetoxy", "molecule": "CC(=O)OCNCC(=O)O", "product": "CC(=O)OCN[CH]C(=O)O + [H]", "bond_dissociation_enthalpy_kcal_per_mol": 81.9}
{"substituent": "hydroxy", "molecule": "O=C(O)CNCO", "product": "O=C(O)[CH]NCO + [H]", "bond_dissociation_enthalpy_kcal_per_mol": 82.0}
{"substituent": "methylthio", "molecule": "CSCNCC(=O)O", "product": "CSCN[CH]C(=O)O + [H]", "bond_dissociation_enthalpy_kcal_per_mol": 82.0}
{"substituent": "fluoro", "molecule": "O=C(O)CNCF", "product": "O=C(O)[CH]NCF + [H]", "bond_dissociation_enthalpy_kcal_per_mol": 82.1}
{"substituent": "hydroxymethyl", "molecule": "O=C(O)CNCCO", "product": "O=C(O)[CH]NCCO + [H]", "bond_dissociation_enthalpy_kcal_per_mol": 82.2}
{"substituent": "cyano", "molecule": "N#CCNCC(=O)O", "product": "N#CCN[CH]C(=O)O + [H]", "bond_dissociation_enthalpy_kcal_per_mol": 82.3}
{"substituent": "methylsulfonyl", "molecule": "CS(=O)(=O)CNCC(=O)O", "product": "CS(=O)(=O)CN[CH]C(=O)O + [H]", "bond_dissociation_enthalpy_kcal_per_mol": 82.5}
{"substituent": "chloro", "molecule": "O=C(O)CNCCl", "product": "O=C(O)[CH]NCCl + [H]", "bond_dissociation_enthalpy_kcal_per_mol": 82.6}
{"substituent": "bromo", "molecule": "O=C(O)CNCBr", "product": "O=C(O)[CH]NCBr + [H]", "bond_dissociation_enthalpy_kcal_per_mol": 82.7}
{"substituent": "nitro", "molecule": "O=C(O)CNC[N+](=O)[O-]", "product": "O=C(O)[CH]NC[N+](=O)[O-] + [H]", "bond_dissociation_enthalpy_kcal_per_mol": 83.4}

## Deprotonation enthalpy

{"substituent": "nitro", "molecule": "O=C(O)CC#CC[N+](=O)[O-]", "product": "O=C(O)CC#C[CH-][N+](=O)[O-]", "deprotonation_enthalpy_kcal_per_mol": 326.3}
{"substituent": "formyl", "molecule": "O=CCC#CCC(=O)O", "product": "O=C[CH-]C#CCC(=O)O", "deprotonation_enthalpy_kcal_per_mol": 331.7}
{"substituent": "acetyl", "molecule": "CC(=O)CC#CCC(=O)O", "product": "CC(=O)[CH-]C#CCC(=O)O", "deprotonation_enthalpy_kcal_per_mol": 334.8}
{"substituent": "cyano", "molecule": "N#CCC#CCC(=O)O", "product": "N#C[CH-]C#CCC(=O)O", "deprotonation_enthalpy_kcal_per_mol": 337.7}
{"substituent": "methylsulfonyl", "molecule": "CS(=O)(=O)CC#CCC(=O)O", "product": "CS(=O)(=O)[CH-]C#CCC(=O)O", "deprotonation_enthalpy_kcal_per_mol": 340.1}
{"substituent": "methoxycarbonyl", "molecule": "COC(=O)CC#CCC(=O)O", "product": "COC(=O)[CH-]C#CCC(=O)O", "deprotonation_enthalpy_kcal_per_mol": 340.9}
{"substituent": "carbamoyl", "molecule": "NC(=O)CC#CCC(=O)O", "product": "NC(=O)[CH-]C#CCC(=O)O", "deprotonation_enthalpy_kcal_per_mol": 357.0}